Electron affinities of radicals (calculated, isolated molecules, 298.15 K, from a machine-learned potential, ±2 kJ/mol)

radical: anion | electron affinity (kJ/mol)
[CH2]C(=O)NCNC(=O)C(N)S(C)(=O)=O: [CH2-]C(=O)NCNC(=O)C(N)S(C)(=O)=O | 204
CC(=O)[N]CNC(=O)C(N)S(C)(=O)=O: CC(=O)[N-]CNC(=O)C(N)S(C)(=O)=O | 322
CC(=O)NC[N]C(=O)C(N)S(C)(=O)=O: CC(=O)NC[N-]C(=O)C(N)S(C)(=O)=O | 367
CC(=O)NCNC(=O)[C](N)S(C)(=O)=O: CC(=O)NCNC(=O)[C-](N)S(C)(=O)=O | 221
[CH2]S(=O)(=O)C(N)C(=O)NCNC(C)=O: [CH2-]S(=O)(=O)C(N)C(=O)NCNC(C)=O | 272
O=S(=O)([N]COC1CCCCC1)c1ccco1: O=S(=O)([N-]COC1CCCCC1)c1ccco1 | 348
N#C[CH]C(O)CN: N#C[CH-]C(O)CN | 192
N#CCC([O])CN: N#CCC([O-])CN | 265
CC(C)C[N]C(=O)NCC1CC1: CC(C)C[N-]C(=O)NCC1CC1 | 235
CC(C)CNC(=O)[N]CC1CC1: CC(C)CNC(=O)[N-]CC1CC1 | 236
[CH2]C(=O)Nc1ccc2c(Cl)c[nH]c2c1: [CH2-]C(=O)Nc1ccc2c(Cl)c[nH]c2c1 | 192
CC(=O)[N]c1ccc2c(Cl)c[nH]c2c1: CC(=O)[N-]c1ccc2c(Cl)c[nH]c2c1 | 258
CC(=O)Nc1ccc2c(c1)[N]C=C2Cl: CC(=O)Nc1ccc2c(Cl)c[n-]c2c1 | 272
[C]#CC=CC(=O)CSC: [C-]#CC=CC(=O)CSC | 356
C#CC=CC(=O)[CH]SC: C#CC=CC(=O)[CH-]SC | 202
[NH]Cc1cc(CF)on1: [NH-]Cc1cc(CF)on1 | 127
[CH2]C(=O)OC(O)(C#N)C[Si](C)(C)C: [CH2-]C(=O)OC(O)(C#N)C[Si](C)(C)C | 263
CP(C)C1[N]C(=O)C1CC(=O)O: CP(C)C1[N-]C(=O)C1CC(=O)O | 355
CP(C)C1NC(=O)[C]1CC(=O)O: CP(C)C1NC(=O)[C-]1CC(=O)O | 245
CP(C)C1NC(=O)C1[CH]C(=O)O: CP(C)C1NC(=O)C1[CH-]C(=O)O | 224
CP(C)C1NC(=O)C1CC([O])=O: CP(C)C1NC(=O)C1CC(=O)[O-] | 375
FC(F)(F)c1ccoc1[S]: FC(F)(F)c1ccoc1[S-] | 265